## Computed effects of one substituent (gas phase, 298.15 K, ±1.9 kJ/mol)

### Bond dissociation enthalpy

substituent: molecule, product, bond dissociation enthalpy (kJ/mol)
4-cyanophenyl: N#Cc1ccc(CC(O)Br)cc1, [CH2]c1ccc(C#N)cc1 + O[CH]Br, 317
nitro: O=[N+]([O-])CC(O)Br, [CH2][N+](=O)[O-] + O[CH]Br, 365
tert-butyl: CC(C)(C)CC(O)Br, [CH2]C(C)(C)C + O[CH]Br, 366
hydroxy: OCC(O)Br, [CH2]O + O[CH]Br, 369
H: CC(O)Br, [CH3] + O[CH]Br, 374
carboxymethyl: O=C(O)CCC(O)Br, [CH2]CC(=O)O + O[CH]Br, 376
2-oxopropyl: CC(=O)CCC(O)Br, [CH2]CC(C)=O + O[CH]Br, 379

formyl: CC(C=O)N=O, C[C](C=O)N=O + [H], 259
vinyl: C=CC(C)N=O, C=C[C](C)N=O + [H], 264
4-methoxyphenyl: COc1ccc(C(C)N=O)cc1, COc1ccc([C](C)N=O)cc1 + [H], 269
4-nitrophenyl: CC(N=O)c1ccc([N+](=O)[O-])cc1, C[C](N=O)c1ccc([N+](=O)[O-])cc1 + [H], 271
amino: CC(N)N=O, C[C](N)N=O + [H], 271
4-methylphenyl: Cc1ccc(C(C)N=O)cc1, C[C](N=O)c1ccc(C)cc1 + [H], 271
phenyl: CC(N=O)c1ccccc1, C[C](N=O)c1ccccc1 + [H], 272
carbamoyl: CC(N=O)C(N)=O, C[C](N=O)C(N)=O + [H], 273
hydroxy: CC(O)N=O, C[C](O)N=O + [H], 280
tert-butyl: CC(N=O)C(C)(C)C, C[C](N=O)C(C)(C)C + [H], 281
isopropyl: CC(C)C(C)N=O, C[C](N=O)C(C)C + [H], 282
benzyl: CC(Cc1ccccc1)N=O, C[C](Cc1ccccc1)N=O + [H], 283
methoxymethyl: COCC(C)N=O, COC[C](C)N=O + [H], 285
2-oxopropyl: CC(=O)CC(C)N=O, C[C](CC(C)=O)N=O + [H], 287
dimethylphosphino: CC(N=O)P(C)C, C[C](N=O)P(C)C + [H], 288
aminomethyl: CC(CN)N=O, C[C](CN)N=O + [H], 288
chloro: CC(Cl)N=O, C[C](Cl)N=O + [H], 296
methylsulfonyl: CC(N=O)S(C)(=O)=O, C[C](N=O)S(C)(=O)=O + [H], 296
fluoro: CC(F)N=O, C[C](F)N=O + [H], 297
acetoxy: CC(=O)OC(C)N=O, C[C](N=O)OC(C)=O + [H], 307

### Proton affinity

substituent: molecule, product, proton affinity (kJ/mol)
nitro: NC(Cl)C(=O)NC[N+](=O)[O-], NC(Cl)C(=[OH+])NC[N+](=O)[O-], 842
cyano: N#CCNC(=O)C(N)Cl, N#CCNC(=[OH+])C(N)Cl, 845
fluoro: NC(Cl)C(=O)NCF, NC(Cl)C(=[OH+])NCF, 853
trifluoromethyl: NC(Cl)C(=O)NCC(F)(F)F, NC(Cl)C(=[OH+])NCC(F)(F)F, 857
chloro: NC(Cl)C(=O)NCCl, NC(Cl)C(=[OH+])NCCl, 863
methylsulfonyl: CS(=O)(=O)CNC(=O)C(N)Cl, CS(=O)(=O)CNC(=[OH+])C(N)Cl, 865
hydroxy: NC(Cl)C(=O)NCO, NC(Cl)C(=[OH+])NCO, 866
cyanomethyl: N#CCCNC(=O)C(N)Cl, N#CCCNC(=[OH+])C(N)Cl, 877
mercapto: NC(Cl)C(=O)NCS, NC(Cl)C(=[OH+])NCS, 879
formyl: NC(Cl)C(=O)NCC=O, NC(Cl)C(=[OH+])NCC=O, 880
carboxy: NC(Cl)C(=O)NCC(=O)O, NC(Cl)C(=[OH+])NCC(=O)O, 880
methoxycarbonyl: COC(=O)CNC(=O)C(N)Cl, COC(=O)CNC(=[OH+])C(N)Cl, 890
vinyl: C=CCNC(=O)C(N)Cl, C=CCNC(=[OH+])C(N)Cl, 894
ethyl: CCCNC(=O)C(N)Cl, CCCNC(=[OH+])C(N)Cl, 897
tert-butyl: CC(C)(C)CNC(=O)C(N)Cl, CC(C)(C)CNC(=[OH+])C(N)Cl, 901
phenyl: NC(Cl)C(=O)NCc1ccccc1, NC(Cl)C(=[OH+])NCc1ccccc1, 901
cyclopropyl: NC(Cl)C(=O)NCC1CC1, NC(Cl)C(=[OH+])NCC1CC1, 902
amino: NCNC(=O)C(N)Cl, NCNC(=[OH+])C(N)Cl, 906
carbamoyl: NC(=O)CNC(=O)C(N)Cl, NC(=O)CNC(=[OH+])C(N)Cl, 906
acetamido: CC(=O)NCNC(=O)C(N)Cl, CC(=O)NCNC(=[OH+])C(N)Cl, 920